Bond lengths and angles (computed, gas phase, atoms numbered as in the SMILES, hydrogens last)

**CC(=O)ON1CC[C@@H](C(C)(C)C)C1**

| bond | length (Å) |
| --- | --- |
| C1-C2 | 1.502 |
| C2=O3 | 1.199 |
| C2-O4 | 1.356 |
| O4-N5 | 1.441 |
| N5-C6 | 1.460 |
| C6-C7 | 1.524 |
| C7-C8 | 1.554 |
| C8-C9 | 1.540 |
| C9-C10 | 1.529 |
| C9-C11 | 1.529 |
| C9-C12 | 1.529 |
| C8-C13 | 1.534 |
| C13-N5 | 1.465 |
| C1-H14 | 1.089 |
| C1-H15 | 1.085 |
| C1-H16 | 1.086 |
| C6-H17 | 1.087 |
| C6-H18 | 1.097 |
| C7-H19 | 1.088 |
| C7-H20 | 1.088 |
| C8-H21 | 1.092 |
| C10-H22 | 1.091 |
| C10-H23 | 1.090 |
| C10-H24 | 1.090 |
| C11-H25 | 1.091 |
| C11-H26 | 1.091 |
| C11-H27 | 1.091 |
| C12-H28 | 1.091 |
| C12-H29 | 1.090 |
| C12-H30 | 1.091 |
| C13-H31 | 1.097 |
| C13-H32 | 1.086 |

| angle | value (degrees) |
| --- | --- |
| C1-C2-O3 | 125.6 |
| C1-C2-O4 | 109.7 |
| O3-C2-O4 | 124.6 |
| C2-O4-N5 | 112.8 |
| O4-N5-C6 | 105.7 |
| O4-N5-C13 | 109.4 |
| C6-N5-C13 | 104.0 |
| N5-C6-C7 | 101.3 |
| C6-C7-C8 | 104.6 |
| C7-C8-C9 | 115.6 |
| C7-C8-C13 | 103.8 |
| C9-C8-C13 | 114.5 |
| C8-C9-C10 | 112.7 |
| C8-C9-C11 | 108.8 |

**CC(=O)Nc1c[nH]c2cc(N)ccc12**

| bond | length (Å) |
| --- | --- |
| C1-C2 | 1.509 |
| C2=O3 | 1.218 |
| C2-N4 | 1.362 |
| N4-C5 | 1.398 |
| C5:C6 | 1.367 |
| C6:N7 | 1.387 |
| N7:C8 | 1.367 |
| C8:C9 | 1.395 |
| C9:C10 | 1.387 |
| C10-N11 | 1.403 |
| C10:C12 | 1.411 |
| C12:C13 | 1.381 |
| C13:C14 | 1.399 |
| C14:C5 | 1.435 |
| C14:C8 | 1.409 |
| C1-H15 | 1.087 |
| C1-H16 | 1.088 |
| C1-H17 | 1.088 |
| N4-H18 | 1.003 |
| C6-H19 | 1.072 |
| N7-H20 | 1.001 |
| C9-H21 | 1.082 |
| N11-H22 | 1.007 |
| N11-H23 | 1.007 |
| C12-H24 | 1.082 |
| C13-H25 | 1.083 |

| angle | value (degrees) |
| --- | --- |
| C1-C2-O3 | 122.1 |
| C1-C2-N4 | 115.4 |
| O3-C2-N4 | 122.5 |
| C2-N4-C5 | 125.0 |
| N4-C5-C6 | 128.8 |
| N4-C5-C14 | 123.4 |
| C6-C5-C14 | 107.8 |
| C5-C6-N7 | 108.2 |
| C6-N7-C8 | 110.0 |
| N7-C8-C9 | 130.1 |
| N7-C8-C14 | 107.5 |
| C9-C8-C14 | 122.4 |
| C8-C9-C10 | 117.9 |
| C9-C10-N11 | 120.5 |